Enthalpies of homolysis (computed, gas phase, 298.15 K, ±0.6 kcal/mol)

OB(O)c1cnsn1:

bond  radicals formed                        enthalpy of homolysis (kcal/mol)
B-O   [OH] (hydroxyl radical) + O[B]c1cnsn1  146.9
C-B   O[B]O + [c]1cnsn1                      115.9
O-H   [O]B(O)c1cnsn1 + [H] (hydrogen atom)   113.7
C-H   OB(O)c1[c]nsn1 + [H] (hydrogen atom)   108.0

COc1ccc2nc(C#N)[nH]c2c1:

bond  radicals formed                                    enthalpy of homolysis (kcal/mol)
C-O   [CH3] (methyl radical) + N#Cc1nc2ccc([O])cc2[nH]1  63.8
C-O   C[O] (methoxy radical) + N#Cc1nc2cc[c]cc2[nH]1     102.3
C-C   COc1ccc2n[c][nH]c2c1 + [C]#N                       133.6
C-H   [CH2]Oc1ccc2nc(C#N)[nH]c2c1 + [H] (hydrogen atom)  97.9
C-H   COc1[c]cc2nc(C#N)[nH]c2c1 + [H] (hydrogen atom)    113.6
C-H   COc1c[c]c2nc(C#N)[nH]c2c1 + [H] (hydrogen atom)    115.1
N-H   COc1ccc2c(c1)[N]C(C#N)=N2 + [H] (hydrogen atom)    94.1
C-H   COc1[c]c2[nH]c(C#N)nc2cc1 + [H] (hydrogen atom)    114.3

NC(=O)C1COC(S)C1:

bond  radicals formed                             enthalpy of homolysis (kcal/mol)
C-N   [NH2] (amino radical) + O=[C]C1COC(S)C1     99.3
C-C   N[C]=O + SC1C[CH]CO1                        85.1
C-S   NC(=O)C1C[CH]OC1 + [SH] (sulfanyl radical)  71.1
N-H   [NH]C(=O)C1COC(S)C1 + [H] (hydrogen atom)   112.5
C-H   NC(=O)[C]1COC(S)C1 + [H] (hydrogen atom)    92.3
C-H   NC(=O)C1[CH]OC(S)C1 + [H] (hydrogen atom)   95.4
C-H   NC(=O)C1CO[C](S)C1 + [H] (hydrogen atom)    91.7
S-H   NC(=O)C1COC([S])C1 + [H] (hydrogen atom)    88.2
C-H   NC(=O)C1[CH]C(S)OC1 + [H] (hydrogen atom)   98.1

CCc1ocnc1CNc1cc(O)cnn1:

bond  radicals formed                                     enthalpy of homolysis (kcal/mol)
C-C   [CH3] (methyl radical) + [CH2]c1ocnc1CNc1cc(O)cnn1  77.3
C-C   [CH2]C (ethyl radical) + Oc1cnnc(NCc2[c]ocn2)c1     116.6
C-C   CCc1[c]nco1 + [CH2]Nc1cc(O)cnn1                     105.0
C-N   [CH2]c1ncoc1CC + [NH]c1cc(O)cnn1                    70.8
C-N   CCc1ocnc1C[NH] + Oc1c[c]nnc1                        106.6
C-O   CCc1ocnc1CNc1c[c]cnn1 + [OH] (hydroxyl radical)     111.2
C-H   [CH2]Cc1ocnc1CNc1cc(O)cnn1 + [H] (hydrogen atom)    102.4
C-H   C[CH]c1ocnc1CNc1cc(O)cnn1 + [H] (hydrogen atom)     87.5
C-H   CCc1o[c]nc1CNc1cc(O)cnn1 + [H] (hydrogen atom)      118.1
C-H   CCc1ocnc1[CH]Nc1cc(O)cnn1 + [H] (hydrogen atom)     83.6
N-H   CCc1ocnc1C[N]c1cc(O)cnn1 + [H] (hydrogen atom)      97.7
C-H   CCc1ocnc1CNc1[c]c(O)cnn1 + [H] (hydrogen atom)      112.0
O-H   CCc1ocnc1CNc1cc([O])cnn1 + [H] (hydrogen atom)      94.7
C-H   CCc1ocnc1CNc1cc(O)[c]nn1 + [H] (hydrogen atom)      108.0

C#CC=CCC(N)=O:

bond  radicals formed                         enthalpy of homolysis (kcal/mol)
C-C   [C]#C + [CH]=CCC(N)=O                   139.9
C-C   [CH]=CC#C + [CH2]C(N)=O                 101.1
C-C   C#CC=C[CH2] + N[C]=O                    69.5
C-N   C#CC=CC[C]=O + [NH2] (amino radical)    99.6
C-H   [C]#CC=CCC(N)=O + [H] (hydrogen atom)   129.0
C-H   C#C[C]=CCC(N)=O + [H] (hydrogen atom)   103.1
C-H   C#CC=[C]CC(N)=O + [H] (hydrogen atom)   110.6
C-H   C#CC=C[CH]C(N)=O + [H] (hydrogen atom)  80.1
N-H   C#CC=CCC([NH])=O + [H] (hydrogen atom)  112.9

COc1cccc(C(=O)NCC2CC2)c1:

bond  radicals formed                                     enthalpy of homolysis (kcal/mol)
C-O   [CH3] (methyl radical) + [O]c1cccc(C(=O)NCC2CC2)c1  65.8
C-O   C[O] (methoxy radical) + O=C(NCC1CC1)c1c[c]ccc1     102.6
C-C   COc1c[c]ccc1 + O=[C]NCC1CC1                         101.3
C-N   COc1cccc([C]=O)c1 + [NH]CC1CC1                      96.4
C-N   COc1cccc(C([NH])=O)c1 + [CH2]C1CC1                  92.1
C-C   [CH2]NC(=O)c1cccc(OC)c1 + [CH]1CC1                  92.0
C-H   [CH2]Oc1cccc(C(=O)NCC2CC2)c1 + [H] (hydrogen atom)  98.1
C-H   COc1[c]ccc(C(=O)NCC2CC2)c1 + [H] (hydrogen atom)    113.4
C-H   COc1c[c]cc(C(=O)NCC2CC2)c1 + [H] (hydrogen atom)    112.7
C-H   COc1cc[c]c(C(=O)NCC2CC2)c1 + [H] (hydrogen atom)    111.6
N-H   COc1cccc(C(=O)[N]CC2CC2)c1 + [H] (hydrogen atom)    106.1
C-H   COc1cccc(C(=O)N[CH]C2CC2)c1 + [H] (hydrogen atom)   92.5
C-H   COc1cccc(C(=O)NC[C]2CC2)c1 + [H] (hydrogen atom)    106.6
C-H   COc1cccc(C(=O)NCC2[CH]C2)c1 + [H] (hydrogen atom)   108.6
C-H   COc1[c]c(C(=O)NCC2CC2)ccc1 + [H] (hydrogen atom)    111.8

C=CC(=O)OCc1ccc(F)cc1:

bond  radicals formed                                 enthalpy of homolysis (kcal/mol)
C-C   [CH]=C (vinyl radical) + O=[C]OCc1ccc(F)cc1     104.7
C-O   C=C[C]=O + [O]Cc1ccc(F)cc1                      100.1
C-O   C=CC([O])=O + [CH2]c1ccc(F)cc1                  77.2
C-C   [CH2]OC(=O)C=C + Fc1cc[c]cc1                    102.4
C-F   C=CC(=O)OCc1cc[c]cc1 + [F] (fluorine atom)      126.7
C-H   [CH]=CC(=O)OCc1ccc(F)cc1 + [H] (hydrogen atom)  112.4
C-H   C=[C]C(=O)OCc1ccc(F)cc1 + [H] (hydrogen atom)   112.4
C-H   C=CC(=O)O[CH]c1ccc(F)cc1 + [H] (hydrogen atom)  86.5
C-H   C=CC(=O)OCc1[c]cc(F)cc1 + [H] (hydrogen atom)   113.6
C-H   C=CC(=O)OCc1c[c]c(F)cc1 + [H] (hydrogen atom)   115.2

CC(C)(C)C1CCN(C(=O)O)CC1:

bond  radicals formed                                     enthalpy of homolysis (kcal/mol)
C-C   [CH3] (methyl radical) + C[C](C)C1CCN(C(=O)O)CC1    85.8
C-C   C[C](C)C (tert-butyl radical) + O=C(O)N1CC[CH]CC1   83.6
C-N   CC(C)(C)C1CC[N]CC1 + O=[C]O                         97.6
C-O   CC(C)(C)C1CCN([C]=O)CC1 + [OH] (hydroxyl radical)   107.5
C-H   [CH2]C(C)(C)C1CCN(C(=O)O)CC1 + [H] (hydrogen atom)  101.6
C-H   CC(C)(C)[C]1CCN(C(=O)O)CC1 + [H] (hydrogen atom)    97.5
C-H   CC(C)(C)C1[CH]CN(C(=O)O)CC1 + [H] (hydrogen atom)   99.9
C-H   CC(C)(C)C1C[CH]N(C(=O)O)CC1 + [H] (hydrogen atom)   93.5
O-H   CC(C)(C)C1CCN(C([O])=O)CC1 + [H] (hydrogen atom)    107.6